A distorted molecule, computed positions (Å) and forces (eV/Å, ±0.009). Atoms in the order of the SMILES, hydrogens last

# O=C1N[C@@H](CO)[C@@H]1c1ccc(C(F)(F)F)cc1

Energy above the relaxed shape: 2.659 eV

O1: at (0.803, 1.461, -2.900); force (-3.271, 1.216, -8.873)
C2: at (1.252, 1.388, -1.888); force (3.817, -2.155, 10.112)
N3: at (2.549, 1.106, -1.340); force (1.554, 1.022, -5.734)
C4: at (2.132, 0.728, -0.073); force (0.770, 5.341, 2.588)
C5: at (2.949, 1.631, 1.083); force (-2.697, -1.486, -1.145)
O6: at (2.746, 2.973, 0.819); force (-0.921, 0.602, 2.319)
C7: at (0.650, 1.210, -0.433); force (2.756, -1.932, 0.490)
C8: at (-0.330, 0.110, -0.175); force (0.117, 3.158, -1.636)
C9: at (-1.329, -0.028, -1.072); force (-1.686, -0.506, -3.500)
C10: at (-2.316, -1.002, -0.873); force (-0.607, -0.006, 0.324)
C11: at (-2.361, -1.731, 0.334); force (0.655, 1.154, -0.767)
C12: at (-3.514, -2.652, 0.593); force (3.911, -1.794, -1.698)
F13: at (-3.130, -3.574, 1.521); force (-1.072, 0.473, -0.405)
F14: at (-4.550, -2.004, 0.992); force (-1.664, -0.349, -0.105)
F15: at (-3.660, -3.392, -0.620); force (-1.160, 1.153, 2.197)
C16: at (-1.349, -1.483, 1.288); force (-3.265, -1.493, -1.527)
C17: at (-0.442, -0.551, 0.976); force (4.100, -0.237, 5.555)
H18: at (3.415, 0.901, -1.981); force (-2.123, 0.245, 2.125)
H19: at (2.291, -0.217, 0.174); force (0.118, -4.357, 0.875)
H20: at (3.997, 1.439, 1.116); force (0.823, -0.741, -0.157)
H21: at (2.485, 1.361, 2.050); force (0.324, 0.413, -0.348)
H22: at (2.981, 3.157, -0.054); force (0.628, 0.264, -2.104)
H23: at (0.517, 2.133, 0.065); force (-0.696, 0.973, 0.498)
H24: at (-1.315, 0.551, -2.072); force (-0.047, -0.977, 1.871)
H25: at (-3.090, -1.144, -1.633); force (0.310, -0.010, 0.352)
H26: at (-1.429, -2.048, 2.181); force (0.476, -0.054, 0.870)
H27: at (0.312, -0.399, 1.875); force (-1.147, 0.082, -2.177)